Distorted molecules, calculated positions (Å), relaxed positions (Å), forces (eV/Å, ±0.009) and work on the way back, half of force times distance (eV). Atoms in the order of the SMILES, hydrogens last

# CN(C(=O)O)c1cccs1

{"atoms": ["C", "N", "C", "O", "O", "C", "C", "C", "C", "S", "H", "H", "H", "H", "H", "H", "H"],
 "positions": [[1.215, -0.891, -1.396], [0.675, 0.265, -0.602], [1.193, 1.499, -0.834], [0.846, 2.514, -0.272], [2.162, 1.489, -1.779], [-0.338, 0.088, 0.351], [-0.931, -1.115, 0.642], [-1.921, -0.995, 1.655], [-2.054, 0.284, 2.104], [-0.987, 1.37, 1.311], [0.285, -1.368, -1.85], [1.897, -0.651, -2.012], [1.511, -1.651, -0.6], [2.439, 2.409, -1.849], [-0.676, -2.045, 0.162], [-2.501, -1.826, 2.024], [-2.724, 0.658, 2.859]],
 "relaxed_positions": [[1.121, -0.924, -1.311], [0.675, 0.265, -0.602], [1.193, 1.499, -0.834], [0.846, 2.514, -0.272], [2.162, 1.489, -1.779], [-0.338, 0.088, 0.351], [-0.931, -1.115, 0.642], [-1.921, -0.995, 1.655], [-2.054, 0.284, 2.104], [-0.987, 1.37, 1.311], [0.285, -1.368, -1.85], [1.897, -0.651, -2.012], [1.511, -1.651, -0.6], [2.439, 2.409, -1.849], [-0.676, -2.045, 0.162], [-2.501, -1.826, 2.024], [-2.724, 0.658, 2.859]],
 "forces": [[-7.442, -3.208, 6.588], [1.089, 0.13, -1.049], [-0.208, 0.057, 0.225], [0.026, 0.101, 0.003], [0.029, 0.04, -0.03], [0.154, -0.382, -0.243], [0.037, 0.043, -0.013], [-0.012, -0.019, 0.006], [0.016, -0.021, -0.021], [0.033, 0.039, -0.029], [1.384, 0.581, -0.014], [4.678, 1.819, -4.18], [0.203, 0.849, -1.222], [-0.001, -0.007, 0.002], [0.017, -0.023, -0.025], [-0.006, -0.002, 0.006], [0.003, 0.002, -0.004]],
 "work": [[0.683], [0.0], [0.0], [0.0], [0.0], [0.0], [0.0], [0.0], [0.0], [0.0], [0.0], [0.0], [0.0], [0.0], [0.0], [0.0], [0.0]]}

Sum of the work: 0.683 eV. Energy above the relaxed shape: 0.621 eV

# C/C=C\[Si](C)(C)C

{"atoms": ["C", "C", "C", "Si", "C", "C", "C", "H", "H", "H", "H", "H", "H", "H", "H", "H", "H", "H", "H", "H", "H"],
 "positions": [[-2.012, 1.047, 1.309], [-1.143, 0.073, 1.969], [-0.185, -0.605, 1.227], [0.559, -0.378, -0.389], [1.954, -1.618, -0.631], [1.221, 1.401, -0.532], [-0.761, -0.586, -1.661], [-1.593, 1.452, 0.311], [-3.015, 0.945, 1.271], [-1.87, 2.052, 1.984], [-1.393, -0.266, 2.868], [0.273, -1.47, 1.883], [2.67, -1.448, 0.123], [1.524, -2.641, -0.562], [2.42, -1.428, -1.599], [1.728, 1.555, -1.507], [1.914, 1.611, 0.227], [0.51, 2.16, -0.367], [-1.554, 0.098, -1.626], [-1.136, -1.577, -1.592], [-0.315, -0.482, -2.715]],
 "relaxed_positions": [[-1.938, 1.174, 1.344], [-1.153, 0.037, 1.921], [-0.155, -0.622, 1.315], [0.552, -0.331, -0.391], [1.919, -1.582, -0.631], [1.269, 1.391, -0.539], [-0.745, -0.587, -1.715], [-1.612, 1.434, 0.34], [-3.0, 0.926, 1.304], [-1.844, 2.061, 1.973], [-1.445, -0.257, 2.925], [0.3, -1.423, 1.896], [2.697, -1.462, 0.124], [1.536, -2.601, -0.554], [2.385, -1.473, -1.611], [1.746, 1.523, -1.512], [2.023, 1.564, 0.23], [0.507, 2.162, -0.435], [-1.563, 0.13, -1.631], [-1.173, -1.588, -1.646], [-0.305, -0.477, -2.708]],
 "forces": [[4.338, 5.599, 0.483], [1.881, -1.117, -6.009], [-0.541, -1.338, 4.663], [0.506, 1.31, -1.115], [-1.66, -0.022, -0.761], [0.385, -1.343, -1.269], [1.998, -0.251, -2.241], [-0.795, -1.118, 1.412], [-3.123, -0.985, -0.111], [-0.571, -1.885, -1.353], [-0.893, -1.171, 3.754], [-0.553, 1.593, -1.272], [0.947, -0.064, 0.966], [0.553, 0.554, -0.143], [-0.043, -0.309, 0.006], [-0.353, 0.006, 0.489], [1.392, -0.022, 1.069], [-1.296, 0.758, -0.244], [-1.098, 0.954, 0.319], [-0.559, -0.951, -0.022], [-0.513, -0.195, 1.378]],
 "work": [[0.524], [0.155], [0.208], [0.03], [0.029], [0.02], [0.077], [0.038], [-0.016], [-0.008], [0.125], [0.022], [0.014], [0.014], [0.008], [-0.004], [0.078], [0.011], [0.019], [0.016], [0.002]]}

Sum of the work: 1.361 eV. Energy above the relaxed shape: 1.392 eV

# CC/C=C\CC(C)C

{"atoms": ["C", "C", "C", "C", "C", "C", "C", "C", "H", "H", "H", "H", "H", "H", "H", "H", "H", "H", "H", "H", "H", "H", "H", "H"],
 "positions": [[-1.149, -1.92, 2.118], [0.281, -1.333, 1.953], [0.934, -1.692, 0.678], [1.281, -0.848, -0.291], [1.126, 0.585, -0.331], [0.126, 1.077, -1.48], [0.16, 2.631, -1.581], [-1.259, 0.619, -1.179], [-1.102, -2.986, 2.014], [-1.562, -1.7, 3.114], [-1.758, -1.53, 1.356], [0.245, -0.26, 2.112], [0.923, -1.691, 2.812], [1.082, -2.722, 0.545], [1.656, -1.266, -1.194], [2.052, 1.069, -0.512], [0.743, 0.985, 0.589], [0.499, 0.666, -2.354], [1.181, 2.942, -1.812], [-0.456, 2.978, -2.394], [-0.148, 3.07, -0.621], [-1.289, -0.483, -1.18], [-1.605, 0.978, -0.222], [-1.956, 0.928, -1.964]],
 "relaxed_positions": [[-1.122, -1.903, 2.119], [0.284, -1.32, 1.993], [0.918, -1.693, 0.687], [1.262, -0.874, -0.311], [1.111, 0.615, -0.366], [0.146, 1.078, -1.465], [0.183, 2.594, -1.593], [-1.27, 0.593, -1.188], [-1.103, -2.988, 2.01], [-1.56, -1.67, 3.089], [-1.775, -1.503, 1.344], [0.244, -0.239, 2.109], [0.903, -1.7, 2.809], [1.083, -2.756, 0.543], [1.686, -1.325, -1.203], [2.092, 1.063, -0.556], [0.765, 1.012, 0.59], [0.483, 0.641, -2.411], [1.191, 2.95, -1.812], [-0.478, 2.938, -2.388], [-0.143, 3.063, -0.663], [-1.317, -0.494, -1.141], [-1.624, 0.987, -0.233], [-1.957, 0.933, -1.964]],
 "forces": [[1.558, 0.168, 1.029], [0.124, -0.21, 1.932], [-0.424, 0.984, 0.178], [-0.141, -1.054, 0.043], [-1.809, 1.639, -0.898], [0.707, 1.575, 2.714], [0.775, -1.077, 0.394], [-0.56, -1.244, -0.78], [-0.081, -0.626, -0.088], [0.119, 0.057, -0.426], [-1.006, 0.492, -0.87], [-0.088, 0.18, -0.193], [-0.621, 0.116, -0.797], [0.258, -1.295, -0.348], [0.487, -0.466, -0.62], [1.072, 0.44, -0.223], [-0.157, 0.191, 0.567], [0.487, -0.802, -1.967], [-0.035, 0.152, 0.174], [-0.449, 0.153, -0.122], [0.02, -0.007, -0.399], [-0.1, 0.326, 0.225], [-0.131, 0.167, 0.298], [-0.008, 0.142, 0.176]],
 "work": [[0.023], [0.037], [0.004], [0.015], [0.054], [0.028], [0.026], [0.023], [0.001], [0.006], [0.02], [0.002], [0.007], [0.022], [0.024], [0.025], [0.001], [0.062], [0.0], [0.002], [0.008], [0.004], [0.0], [0.0]]}

Sum of the work: 0.397 eV. Energy above the relaxed shape: 0.393 eV